Calculated geometry and vibrations (isolated molecules, Å, at the energy minimum)

C1C[C@@H]2S[C@H]3CC[C@@H]3[C@H]2CO1, C9H14OS

Harmonic vibrations (cm^-1): 98, 158, 209, 233, 282, 338, 348, 364, 407, 430, 477, 512, 539, 612, 753, 765, 823, 846, 870, 894, 926, 959, 990, 1007, 1010, 1026, 1065, 1094, 1107, 1125, 1137, 1168, 1177, 1197, 1197, 1218, 1227, 1248, 1253, 1269, 1295, 1308, 1324, 1334, 1350, 1360, 1379, 1393, 1415, 1443, 1488, 1490, 1502, 1505, 1509, 2980, 2983, 3011, 3016, 3034, 3046, 3048, 3074, 3080, 3100, 3106, 3114, 3137, 3151
Zero-point energy: 5.972 eV
Entropy at 298.15 K (vibrations below 60 cm^-1 counted as 60): 391.6 J/(mol K)
Rotational constants (GHz): 1.794, 0.752, 0.557

25
C9H14OS
C -0.4628 0.2401 -2.9797
C 0.7583 0.7564 -2.2180
C 0.3465 0.8972 -0.7683
S 1.6117 1.5586 0.4198
C 1.1512 0.2654 1.6031
C 0.7229 0.1775 3.0846
C -0.2751 -0.9236 2.5876
C -0.2529 -0.1679 1.2336
C -0.1663 -0.4631 -0.2442
C -1.3734 -0.8368 -1.0807
O -0.9845 -0.9634 -2.4409
H -0.2117 0.0165 -4.0139
H -1.2447 1.0106 -2.9734
H 1.0689 1.7109 -2.6461
H 1.5889 0.0556 -2.3093
H -0.4942 1.5962 -0.7245
H 1.8198 -0.5809 1.4338
H 1.4805 -0.1013 3.8111
H 0.1863 1.0650 3.4141
H -1.2299 -1.0103 3.0988
H 0.2116 -1.8961 2.5356
H -0.9089 0.6987 1.3709
H 0.6017 -1.2225 -0.4198
H -1.7819 -1.8037 -0.7941
H -2.1620 -0.0791 -0.9801

O=C[C@@H](/C=C/[C@@H]1CO1)C(F)(F)F, C7H7F3O2

Harmonic vibrations (cm^-1): 34, 45, 60, 73, 116, 135, 197, 224, 300, 307, 380, 409, 462, 478, 556, 571, 663, 702, 807, 832, 874, 896, 967, 993, 1007, 1064, 1085, 1098, 1143, 1154, 1168, 1177, 1212, 1243, 1277, 1281, 1324, 1327, 1387, 1420, 1431, 1525, 1721, 1786, 2963, 3106, 3114, 3137, 3163, 3178, 3216
Zero-point energy: 3.645 eV
Entropy at 298.15 K (vibrations below 60 cm^-1 counted as 60): 459.7 J/(mol K)
Rotational constants (GHz): 1.414, 0.532, 0.440

19
C7H7F3O2
O 1.0217 2.6786 -2.0169
C 1.3724 1.9403 -1.1343
C 0.4248 1.4636 -0.0413
C 0.1632 -0.0038 -0.2156
C -1.0283 -0.4869 -0.5628
C -1.2896 -1.9323 -0.7336
C -1.2946 -2.8401 0.4205
O -0.1957 -2.8093 -0.4913
C 1.0212 1.7517 1.3208
F 0.1880 1.4114 2.3045
F 2.1650 1.0806 1.5110
F 1.2981 3.0523 1.4582
H 2.3973 1.5365 -1.0926
H -0.4947 2.0409 -0.1250
H 0.9921 -0.6870 -0.0730
H -1.8676 0.1792 -0.7283
H -1.8990 -2.2068 -1.5876
H -1.8900 -3.7429 0.3890
H -1.0842 -2.4259 1.3981

O=C[C@@H](/C=C\[C@H]1CO1)C(F)(F)F, C7H7F3O2

Harmonic vibrations (cm^-1): 36, 55, 72, 75, 150, 160, 194, 227, 310, 321, 375, 400, 506, 535, 575, 638, 681, 734, 773, 784, 831, 899, 938, 948, 1002, 1036, 1060, 1102, 1121, 1156, 1170, 1181, 1212, 1267, 1283, 1295, 1298, 1357, 1413, 1427, 1464, 1526, 1726, 1783, 2979, 3093, 3122, 3131, 3158, 3190, 3224
Zero-point energy: 3.657 eV
Entropy at 298.15 K (vibrations below 60 cm^-1 counted as 60): 450.9 J/(mol K)
Rotational constants (GHz): 1.258, 0.742, 0.578

19
C7H7F3O2
O 0.0016 -3.0656 1.0603
C -0.7662 -2.4183 0.3966
C -0.4538 -1.0145 -0.1008
C 0.9783 -0.6451 0.1403
C 1.4279 0.4847 0.6875
C 0.6651 1.6537 1.1774
C 0.0861 2.6416 0.2586
O -0.7453 1.7163 0.9637
C -0.8145 -0.9123 -1.5697
F -0.6293 0.3212 -2.0436
F -0.0792 -1.7425 -2.3197
F -2.0999 -1.2282 -1.7756
H -1.7610 -2.8076 0.1307
H -1.1289 -0.3258 0.4086
H 1.7036 -1.3921 -0.1530
H 2.4999 0.5874 0.8124
H 0.9687 2.0151 2.1542
H 0.1574 2.4614 -0.8057
H -0.0107 3.6705 0.5777

C=C[C@@H](O)C(=O)Cc1ccc(OC)cc1, C12H14O3

Harmonic vibrations (cm^-1): 15, 37, 44, 70, 91, 102, 156, 196, 249, 256, 287, 322, 338, 352, 400, 424, 443, 447, 480, 517, 538, 592, 647, 676, 690, 735, 760, 829, 833, 844, 885, 944, 950, 956, 960, 978, 1017, 1032, 1081, 1103, 1130, 1152, 1165, 1183, 1198, 1213, 1225, 1227, 1281, 1293, 1309, 1315, 1335, 1338, 1353, 1426, 1456, 1462, 1472, 1480, 1507, 1517, 1555, 1629, 1663, 1688, 1759, 3017, 3023, 3063, 3092, 3121, 3144, 3160, 3163, 3172, 3178, 3206, 3222, 3239, 3698
Zero-point energy: 6.454 eV
Entropy at 298.15 K (vibrations below 60 cm^-1 counted as 60): 510.0 J/(mol K)
Rotational constants (GHz): 1.114, 0.309, 0.285

29
C12H14O3
C 1.7384 3.0235 -0.8964
C 2.5946 2.2891 -0.1897
C 2.5617 0.7885 -0.1499
O 3.8052 0.2583 -0.5263
C 2.1976 0.2880 1.2489
O 2.9776 -0.4293 1.8395
C 0.8580 0.6771 1.8261
C -0.2674 0.0955 1.0041
C -1.1664 0.9147 0.3185
C -2.1802 0.3730 -0.4535
C -2.3129 -1.0120 -0.5604
O -3.3341 -1.4500 -1.3414
C -3.4795 -2.8504 -1.4801
C -1.4248 -1.8449 0.1156
C -0.4127 -1.2823 0.8904
H 0.9652 2.5569 -1.4928
H 1.7942 4.1023 -0.9049
H 3.3848 2.7553 0.3880
H 1.7771 0.4361 -0.8287
H 4.0916 -0.2878 0.2197
H 0.8292 0.3148 2.8524
H 0.7802 1.7643 1.8333
H -1.0692 1.9901 0.3911
H -2.8810 1.0028 -0.9823
H -2.5906 -3.2959 -1.9295
H -3.6760 -3.3242 -0.5171
H -4.3300 -2.9983 -2.1365
H -1.5058 -2.9186 0.0505
H 0.2753 -1.9368 1.4114